# Geometry (computed, isolated molecules, Å, at the energy minimum)

32
C12H16ClFNP
Cl 1.9052 0.4247 3.1067
H -1.5567 -0.3082 -2.3736
C 2.4834 -0.9919 -0.4989
H 5.3733 -0.5222 -2.2083
F -0.5137 -1.4863 -0.3237
C 4.0721 1.0459 -1.5358
P 0.5570 0.8686 0.5093
C 2.0840 0.3400 -0.3396
H -2.3674 -1.7573 1.0324
H -2.4491 1.1895 0.1701
H -0.3275 -0.0904 2.5594
C -0.7816 0.2667 -1.8687
C -0.7711 -0.1036 -0.3990
H -5.5787 0.6505 2.0384
H 2.5951 2.3844 -0.7356
H 4.6887 1.8403 -1.9321
H -4.4976 -1.3639 1.7667
C -2.0845 0.1754 0.2647
H 1.8696 -1.7922 -0.1116
H -1.0008 1.3276 -1.9832
C -4.6541 0.6892 1.4700
C -2.7591 -0.7519 0.9612
C 0.6164 -0.1754 2.0281
H -4.8880 0.8777 0.4166
H 0.1840 0.0559 -2.3254
C 4.4567 -0.2797 -1.6893
C 2.8922 1.3515 -0.8636
N -3.9281 -0.5436 1.6627
H 3.9575 -2.3299 -1.2885
H -4.0628 1.5265 1.8400
C 3.6605 -1.2972 -1.1695
H 0.8252 -1.2205 1.8201

Structure: CN/C=C/[C@](C)(F)[P@@](CCl)c1ccccc1

32
C12H16ClFNP
C 0.2710 1.6813 3.0425
H -0.8131 -2.5189 1.8508
H 0.5639 -0.9632 2.9251
H -1.2724 -2.7472 -1.0152
H 1.1671 1.3842 3.5849
H -0.2147 -1.5654 -4.0622
H -2.9401 -2.1527 -0.9875
H -1.1648 0.6414 -3.4674
F -1.0306 1.3246 1.1185
H 0.4094 3.1780 0.2202
C 1.4380 2.8293 0.1786
C 0.0099 0.8429 -1.6859
C 0.1160 -1.0569 -3.1675
H 1.5004 -2.5990 -2.6068
H -2.3891 -3.2615 0.2627
N -1.7385 -1.2985 0.4759
Cl 2.3984 3.8862 1.2540
C 1.0782 -1.6375 -2.3498
H -0.4261 1.7996 -1.4341
P 1.6205 1.0511 0.6678
C 0.9793 0.2693 -0.8546
C -0.4169 0.1848 -2.8340
C -0.8303 -1.4989 1.4840
H 2.2675 -1.4221 -0.5750
H -0.5987 1.5168 3.6769
C 1.5090 -0.9758 -1.2044
H -1.6684 -0.4113 0.0072
C -0.0345 -0.6047 2.0998
C 0.1232 0.8482 1.7843
H 1.8281 2.9594 -0.8273
H 0.3486 2.7398 2.8039
C -2.0904 -2.4232 -0.3655

Structure: CN/C=C\[C@](C)(F)[P@](CCl)c1ccccc1

45
C14H24N4O2S
O 0.5720 -0.5582 4.7704
H -4.0162 -3.6824 0.1357
H -0.8426 2.5168 -0.0555
C 0.9520 -0.1948 0.1333
N -0.4023 1.1620 3.3174
H -3.3973 -2.1658 -1.9185
H -1.2826 3.9322 -1.5229
H -1.2892 -1.5312 -0.8708
H 0.1810 4.6721 -0.8497
C -0.0879 1.8069 -0.3636
H -1.2536 0.8851 3.7872
H -3.5305 -0.9150 -0.6772
H 2.5422 -0.7714 -1.2011
N 0.0303 0.7280 0.4157
H -0.3406 5.0388 -2.5056
C 1.7873 -0.0336 -0.9732
C 0.3309 -2.6010 0.1916
C 1.6665 1.0778 -1.7854
H 0.4000 -3.5129 0.7918
N 0.4968 3.1563 -2.3109
C 1.5916 3.5367 -3.1815
C -2.1087 -3.0682 0.3111
H 3.0381 -1.0772 1.7085
C -1.0931 -2.3490 -0.1884
H -1.9056 -3.8858 0.9936
H 1.7905 2.7556 -3.9124
C 0.2542 -1.3175 2.3059
N -3.4585 -2.8479 0.0916
H -4.9270 -1.9275 -1.0444
H 2.5172 3.7421 -2.6307
S 0.7271 -0.0175 3.4552
H 0.3924 -2.2330 2.8820
C 2.4652 -1.8779 1.2499
H 1.3062 4.4310 -3.7280
C -0.2700 4.2543 -1.7576
H 2.3305 1.1887 -2.6285
C -3.8447 -1.9227 -0.9486
H -0.5519 1.3521 2.3289
H 2.9549 -2.1862 0.3269
H 0.9347 -2.7663 -0.7054
O 1.9727 0.5403 3.0364
H 2.4714 -2.7378 1.9212
H -0.8115 -1.1911 2.1241
C 0.6903 2.0447 -1.5041
C 1.0178 -1.4498 0.9851

Structure: CN/C=C/C[C@](C)(CS(N)(=O)=O)c1ccc(N(C)C)cn1

45
C14H24N4O2S
H 0.4733 -2.9985 2.7620
O 0.3293 -0.3127 -5.0775
S -0.4109 -0.2503 -3.8597
O -1.8298 -0.4102 -3.8392
H -1.3009 4.6678 2.4144
H 1.9588 -1.1687 1.0438
H 0.3206 -2.3824 -3.4034
N 0.7975 0.1352 -0.3378
H 0.8308 4.6134 2.3393
C 0.9546 3.6348 1.8854
C -0.2789 -1.7599 -1.4116
C 0.3369 -1.4764 -2.7946
C -1.5761 1.3464 0.4070
H -0.6097 1.3903 -2.3588
H 1.7240 3.7220 1.1207
H -1.8067 3.0100 2.7913
C -0.3651 1.9932 0.6881
C 0.7985 1.3061 0.2956
H 1.7760 1.7199 0.5010
H 1.7993 -1.4543 3.9660
H 0.8653 1.4452 -3.1685
H 1.6946 -2.2555 -0.6885
H 1.3750 -1.1590 -2.6882
C -1.6324 -2.4531 -1.5482
H -2.5096 -0.3586 -0.4729
C 1.8332 -0.8405 3.0673
H -2.5192 1.7850 0.6935
N 1.8447 -1.6976 1.8974
N -0.1194 1.2295 -3.2284
C -1.4997 3.6893 1.9874
H -2.3411 -1.8588 -2.1176
H -1.4984 -3.4015 -2.0698
C -0.3669 -0.4645 -0.6231
C 0.8200 -2.6284 1.8041
H 1.3045 2.9332 2.6520
H 0.9796 -0.1517 3.0894
C -1.5712 0.1246 -0.2492
H 2.7511 -0.2568 3.0966
H -2.0478 -2.6670 -0.5641
N -0.3089 3.2338 1.2981
H -0.4528 -3.9024 0.7811
H -2.3283 3.7967 1.2903
C 0.7103 -2.7245 -0.7072
H 0.7995 -3.6128 -1.3386
C 0.2964 -3.1306 0.6751

Structure: CN/C=C\C[C@](C)(CS(N)(=O)=O)c1ccc(N(C)C)cn1